## Computed conformers (isolated molecules, atoms numbered as in the SMILES, hydrogens last, machine-learned potential, ±0.1 kcal/mol)

### C=C[C@]1(S(N)(=O)=O)C[C@H](CO)[C@H](/C(=N/O)B(O)OCCO)C1

conformer	shape	ΔE (kcal/mol)
1	C1-C2-C3-S4 -108°; C2-C3-S4-N5 69°; C3-S4-N5-H26 133°; C8-C9-C10-O11 -177°; C9-C10-O11-H33 -180°; hydrogen bond O17-H···O15 1.85 Å; hydrogen bond O21-H···O17 2.29 Å	0.00
2	C1-C2-C3-S4 106°; C2-C3-S4-N5 -63°; C3-S4-N5-H26 97°; C8-C9-C10-O11 -178°; C9-C10-O11-H33 -165°; hydrogen bond O15-H···O21 2.23 Å; hydrogen bond O17-H···O11 1.79 Å	5.96
3	C1-C2-C3-S4 -76°; C2-C3-S4-N5 -51°; C3-S4-N5-H26 -136°; C8-C9-C10-O11 -169°; C9-C10-O11-H33 178°; hydrogen bond O15-H···O17 1.99 Å	9.22
4	C1-C2-C3-S4 112°; C2-C3-S4-N5 -63°; C3-S4-N5-H26 -131°; C8-C9-C10-O11 65°; C9-C10-O11-H33 58°; hydrogen bond O15-H···O17 2.08 Å	12.17
5	C1-C2-C3-S4 -63°; C2-C3-S4-N5 -49°; C3-S4-N5-H26 -71°; C8-C9-C10-O11 -67°; C9-C10-O11-H33 64°; hydrogen bond O15-H···O17 1.80 Å	12.34

### C=C[C@]1(S(N)(=O)=O)CC[C@@H](C(=O)OCNO)CSC1

conformer	shape	ΔE (kcal/mol)
1	C1-C2-C3-S4 -107°; C2-C3-S4-N5 62°; C3-S4-N5-H23 -101°; C9-C10-C11-O12 -25°; C10-C11-O13-C14 179°	0.00
2	C1-C2-C3-S4 -111°; C2-C3-S4-N5 -175°; C3-S4-N5-H23 114°; C9-C10-C11-O12 102°; C10-C11-O13-C14 175°	0.11
3	C1-C2-C3-S4 -115°; C2-C3-S4-N5 65°; C3-S4-N5-H23 -101°; C9-C10-C11-O12 -111°; C10-C11-O13-C14 -178°	0.42
4	C1-C2-C3-S4 110°; C2-C3-S4-N5 173°; C3-S4-N5-H23 -118°; C9-C10-C11-O12 -125°; C10-C11-O13-C14 176°	1.05
5	C1-C2-C3-S4 -104°; C2-C3-S4-N5 -50°; C3-S4-N5-H23 106°; C9-C10-C11-O12 91°; C10-C11-O13-C14 178°	1.26

### C=C[C@]1(S)CO[C@H](CCCc2nnon2)[C@H]2N[C@@H](SC)O[C@@]21Br

conformer	shape	ΔE (kcal/mol)
1	C1-C2-C3-S4 114°; C2-C3-S4-H27 -37°; O6-C7-C8-C9 -76°; C7-C8-C9-C10 67°; C8-C9-C10-C11 -172°; C2 on C3 axial; S4 on C3 equatorial; C8 on C7 equatorial; N17 on C16 equatorial; O21 on C22 equatorial; Br23 on C22 axial	0.00
2	C1-C2-C3-S4 -47°; C2-C3-S4-H27 -30°; O6-C7-C8-C9 174°; C7-C8-C9-C10 -75°; C8-C9-C10-C11 75°; C2 on C3 axial; S4 on C3 equatorial; C8 on C7 equatorial; N17 on C16 equatorial; O21 on C22 equatorial; Br23 on C22 axial	2.05
3	C1-C2-C3-S4 -50°; C2-C3-S4-H27 -28°; O6-C7-C8-C9 69°; C7-C8-C9-C10 -67°; C8-C9-C10-C11 -56°; C2 on C3 axial; S4 on C3 equatorial; C8 on C7 equatorial; N17 on C16 equatorial; O21 on C22 equatorial; Br23 on C22 axial	4.84
4	C1-C2-C3-S4 -56°; C2-C3-S4-H27 177°; O6-C7-C8-C9 -70°; C7-C8-C9-C10 66°; C8-C9-C10-C11 177°; C2 on C3 axial; S4 on C3 equatorial; C8 on C7 equatorial; N17 on C16 equatorial; O21 on C22 equatorial; Br23 on C22 axial	5.18
5	C1-C2-C3-S4 -50°; C2-C3-S4-H27 -28°; O6-C7-C8-C9 -58°; C7-C8-C9-C10 179°; C8-C9-C10-C11 64°; C2 on C3 axial; S4 on C3 equatorial; C8 on C7 equatorial; N17 on C16 equatorial; O21 on C22 equatorial; Br23 on C22 axial	5.51